# Calculated enthalpies of isomers (gas phase, 298.15 K)

## C9H6FN3S (±3 kJ/mol)

{"isomer": "Fc1nccnc1/C=C/c1cncs1", "relative_enthalpy_kj_per_mol": 36.5}
{"isomer": "Fc1ccnc(/C=C/c2cscn2)n1", "relative_enthalpy_kj_per_mol": 0.0}
{"isomer": "Fc1nccc(/C=N/c2ccsc2)n1", "relative_enthalpy_kj_per_mol": 26.8}

## C8H12F3NO2 (±3 kJ/mol)

{"isomer": "CN(C)[C@@H]1CC[C@@H](OC(F)(F)F)C1=O", "relative_enthalpy_kj_per_mol": 141.2}
{"isomer": "O=C(COC(F)(F)F)NCC1CCC1", "relative_enthalpy_kj_per_mol": 111.5}
{"isomer": "COC(=O)N1CCC(C(F)(F)F)CC1", "relative_enthalpy_kj_per_mol": 0.0}
{"isomer": "C=CCC/N=C(\\COC(F)(F)F)OC", "relative_enthalpy_kj_per_mol": 207.1}

## C16H27NO2S2 (±4 kJ/mol)

{"isomer": "C[C@@H]([C@@H]1COCS1)[C@]12SCO[C@@H]1CC[C@H]1CCNCC[C@H]12", "relative_enthalpy_kj_per_mol": 188.5}
{"isomer": "CSCC[C@@H]1C[C@@H](C(=O)N[C@H]2CC[C@H]3SCC[C@@H]3C2)CO1", "relative_enthalpy_kj_per_mol": 8.5}
{"isomer": "O=C(O)[C@@H]1CCC[C@@H]2SCCN[C@@H](CC[C@H]3CCCS3)[C@@H]21", "relative_enthalpy_kj_per_mol": 0.0}
{"isomer": "O=S(=O)([C@@H]1CC[C@@H]2C[C@H]3NCCC[C@H]3[C@@H]2C1)[C@@H]1CCCS1", "relative_enthalpy_kj_per_mol": 51.5}

## C13H17NO (±1 kJ/mol)

{"isomer": "CC(=O)N[C@@H]1CCC[C@H]1c1ccccc1", "relative_enthalpy_kj_per_mol": 1.2}
{"isomer": "CC(=O)N[C@@H]1CCC[C@@H]1c1ccccc1", "relative_enthalpy_kj_per_mol": 0.0}

## C6H10OS3 (±1.9 kJ/mol)

{"isomer": "C#CCCSSC[S@@](C)=O", "relative_enthalpy_kj_per_mol": 32.1}
{"isomer": "C=C[C@@H](S/C=C\\S)[S@@](C)=O", "relative_enthalpy_kj_per_mol": 0.0}

## C7H11N3O (±2 kJ/mol)

{"isomer": "C=CCN(CN)c1ccno1", "relative_enthalpy_kj_per_mol": 9.7}
{"isomer": "[N-]=[N+]=CCC(=O)NCC1CC1", "relative_enthalpy_kj_per_mol": 0.0}

## C15H17N3O2 (±1.3 kJ/mol)

{"isomer": "O=C(OC1CNC1)[C@@H]1CCC[C@H]1C#Cc1cccnn1", "relative_enthalpy_kj_per_mol": 13.4}
{"isomer": "O=C(OC1CNC1)[C@@H]1CCC[C@@H]1C#Cc1cccnn1", "relative_enthalpy_kj_per_mol": 0.0}

## C10H8N2O2 (±1 kJ/mol)

{"isomer": "N#C/C=N\\C(=O)COc1ccccc1", "relative_enthalpy_kj_per_mol": 4.2}
{"isomer": "N#C/C=N/C(=O)COc1ccccc1", "relative_enthalpy_kj_per_mol": 0.0}